# Acidities of CS(=O)CCc1ccccc1, calculated (isolated molecules, 298.15 K, machine-learned potential, ±2 kJ/mol)

ion formed: atom | deprotonation enthalpy (kJ/mol)
[CH2-]S(=O)CCc1ccccc1: C | 1555
CS(=O)[CH-]Cc1ccccc1: C | 1556